Enthalpies of isomers, calculated (gas phase, 298.15 K)

**C5H7ClF3NO2 (±0.5 kcal/mol)**

isomer                  ΔH relative to the lowest isomer listed (kcal/mol)
CN(CCl)C(=O)COC(F)(F)F  0.0
CO/C(CCl)=N/COC(F)(F)F  16.6

**C12H13NO2 (±0.7 kcal/mol)**

isomer                       ΔH relative to the lowest isomer listed (kcal/mol)
O=CCC(=O)Nc1cccc(C2CC2)c1    33.1
CCc1cc2cccc(C(=O)OC)c2[nH]1  0.0

**C16H22 (±0.3 kcal/mol)**

isomer                                 ΔH relative to the lowest isomer listed (kcal/mol)
CC(C)(C)/C=C\[C@@H]1C[C@H]1Cc1ccccc1   3.3
CC(C)(C)/C=C/[C@@H]1C[C@@H]1Cc1ccccc1  0.9
CC(C)(C)/C=C\[C@@H]1C[C@@H]1Cc1ccccc1  4.2
CC(C)(C)/C=C/[C@@H]1C[C@H]1Cc1ccccc1   0.0